Computed bonds broken and formed (gas phase, 298.15 K, bond dissociation enthalpies in kJ/mol, ±1.9 kJ/mol)

CC(=O)c1cnc[nH]1 + [H][H] (hydrogen) -> O=Cc1cnc[nH]1 + C (methane): ΔH -21.2 kJ/mol
  broken: C-C in CC(=O)c1cnc[nH]1 367.5, H-H in [H][H] (hydrogen) 435.4
  formed: C-H in O=Cc1cnc[nH]1 386.1, C-H in C (methane) 438.0